Enthalpies of isomers, computed (gas phase, 298.15 K)

**C15H23N3O (±1.2 kJ/mol)**

isomer	ΔH relative to the lowest isomer listed (kJ/mol)
COc1cnc(NC[C@@]23CCCC[C@H]2CCC3)nc1	6.4
COc1cnc(NC[C@@]23CCCC[C@@H]2CCC3)nc1	0.0

**C8H11F2N (±0.9 kJ/mol)**

isomer	ΔH relative to the lowest isomer listed (kJ/mol)
NC/C=C/C=C\C=C/C(F)F	15.2
NC/C=C/C=C/C=C\C(F)F	8.3
NC/C=C/C=C\C=C\C(F)F	6.1
NC/C=C/C=C/C=C/C(F)F	0.0

**C7H13ClN2OS (±0.9 kJ/mol)**

isomer	ΔH relative to the lowest isomer listed (kJ/mol)
CN(CCl)[C@@H]1CC[C@@H](C(N)=O)S1	1.9
CN(CCl)[C@@H]1CC[C@H](C(N)=O)S1	0.0

**C10H18O (±0.9 kJ/mol)**

isomer	ΔH relative to the lowest isomer listed (kJ/mol)
OCC[C@@H]1CC[C@H]2CCC[C@H]12	38.1
OCC[C@@H]1CC[C@@H]2CCC[C@@H]12	31.6
OCC[C@@H]1CC[C@H]2CCC[C@@H]12	0.2
OCC[C@@H]1CC[C@@H]2CCC[C@H]12	0.0

**C11H9F2NO (±1 kJ/mol)**

isomer	ΔH relative to the lowest isomer listed (kJ/mol)
N#Cc1ccc(CO/C=C\C(F)F)cc1	7.3
N#Cc1ccc(CO/C=C/C(F)F)cc1	0.0

**C14H16N4O4 (±4 kJ/mol)**

isomer	ΔH relative to the lowest isomer listed (kJ/mol)
CO[C@@H](NO)NCOc1ccncc1C(=O)c1ccccn1	237.2
COC(=O)[C@@]1(COc2cnc3cncnc3c2)NCCCO1	61.1
COC(=O)c1cc(C(=O)[C@@]2(O)C[C@@H](C)CN2)cc2nn[nH]c12	0.0

**C7H9NO2S (±2 kJ/mol)**

isomer	ΔH relative to the lowest isomer listed (kJ/mol)
COC[C@@H](N=O)c1cccs1	302.6
CS/C(Cc1ccco1)=N/O	217.9
CS(=O)(=O)/C=C/C=C/CC#N	155.0
OC(O)(S)Cc1ccncc1	0.0

**C8H8O2S (±0.9 kJ/mol)**

isomer	ΔH relative to the lowest isomer listed (kJ/mol)
O=C[C@@H](O)/C=C\c1cccs1	9.6
O=C[C@@H](O)/C=C/c1cccs1	0.0